Enthalpies of homolysis of CC#Cc1ccno1 (calculated, isolated molecules, 298.15 K, machine-learned potential, ±1.9 kJ/mol):

| bond | radicals formed | enthalpy of homolysis (kJ/mol) |
| --- | --- | --- |
| C-C | [CH3] + [C]#Cc1ccno1 | 524.6 |
| C-C | [C]#CC + [c]1ccno1 | 607.2 |
| C-H | [CH2]C#Cc1ccno1 + [H] | 371.4 |
| C-H | CC#Cc1[c]cno1 + [H] | 509.7 |
| C-H | CC#Cc1c[c]no1 + [H] | 488.6 |